## Acidities, computed (isolated molecules, 298.15 K, ±0.5 kcal/mol)

### CC(=O)OCC(C)(C)C(C)=O

ion formed: atom; deprotonation enthalpy (kcal/mol)
[CH2-]C(=O)C(C)(C)COC(C)=O: C; 361.9
[CH2-]C(=O)OCC(C)(C)C(C)=O: C; 365.5

### CC(=O)OCC(C)(C)C(F)(F)F

[CH2-]C(=O)OCC(C)(C)C(F)(F)F: C; 363.8

### CC(=O)OCC(C)(C)C(N)=O

CC(=O)OCC(C)(C)C([NH-])=O: N; 354.1
[CH2-]C(=O)OCC(C)(C)C(N)=O: C; 356.7